# Electron affinities of radicals (computed, gas phase, 298.15 K, ±0.02 eV)

radical: anion; electron affinity (eV)
- [NH]Cc1ncccn1: [NH-]Cc1ncccn1; 1.015
- N#C[CH]c1ncccn1: N#C[CH-]c1ncccn1; 2.498
- NCc1nccc([S])n1: NCc1nccc([S-])n1; 3.192
- N#Cc1ccnc([O])n1: N#Cc1ccnc([O-])n1; 3.934